Reaction enthalpies from bond strengths (calculated, isolated molecules, 298.15 K, bond dissociation enthalpies in kcal/mol, ±0.5 kcal/mol):

C=Cc1nc(C)c[nH]1 + F (hydrogen fluoride) → C=Cc1nc(F)c[nH]1 + C (methane); broken C-C in C=Cc1nc(C)c[nH]1 109.6, F-H in F (hydrogen fluoride) 136.3; formed C-F in C=Cc1nc(F)c[nH]1 129.6, C-H in C (methane) 104.7; ΔH 245.9 - 234.3 = 11.6 kcal/mol

C=Cc1nc(N)c[nH]1 + O (water) → C=CO (vinyl alcohol) + Nc1c[nH]cn1; broken C-C in C=Cc1nc(N)c[nH]1 123.1, O-H in O (water) 118.6; formed C-O in C=CO (vinyl alcohol) 109.7, C-H in Nc1c[nH]cn1 117.2; ΔH 241.7 - 226.9 = 14.8 kcal/mol

C=Cc1ncc[nH]1 + ClCl (chlorine) → Cl (hydrogen chloride) + C=Cc1ncc(Cl)[nH]1; broken H-C in C=Cc1ncc[nH]1 120.1, Cl-Cl in ClCl (chlorine) 57.8; formed H-Cl in Cl (hydrogen chloride) 103.0, C-Cl in C=Cc1ncc(Cl)[nH]1 101.0; ΔH 177.9 - 204.0 = -26.1 kcal/mol

CC(=O)c1ncc[nH]1 + Br (hydrogen bromide) → CC(=O)Br + c1c[nH]cn1 (imidazole); broken C-C in CC(=O)c1ncc[nH]1 106.9, Br-H in Br (hydrogen bromide) 87.2; formed C-Br in CC(=O)Br 69.3, C-H in c1c[nH]cn1 (imidazole) 116.8; ΔH 194.1 - 186.1 = 8.0 kcal/mol